**Conformers (calculated, gas phase, atoms numbered as in the SMILES, hydrogens last, ±0.1 kcal/mol)**

CCC[C@](O)(C#N)c1ccc(F)cc1

conformer	shape	energy above the lowest (kcal/mol)
1	C1-C2-C3-C4 -178°; C2-C3-C4-O5 178°; C3-C4-O5-H22 176°; C3-C4-C8-C9 -72°	0.00
2	C1-C2-C3-C4 -179°; C2-C3-C4-O5 59°; C3-C4-O5-H22 177°; C3-C4-C8-C9 -79°	0.25
3	C1-C2-C3-C4 -178°; C2-C3-C4-O5 -180°; C3-C4-O5-H22 -53°; C3-C4-C8-C9 -78°	1.11
4	C1-C2-C3-C4 -67°; C2-C3-C4-O5 -170°; C3-C4-O5-H22 -179°; C3-C4-C8-C9 -70°	1.64
5	C1-C2-C3-C4 79°; C2-C3-C4-O5 174°; C3-C4-O5-H22 173°; C3-C4-C8-C9 -64°	1.70

CP(C)CSC(=O)CC1CC1

conformer	shape	energy above the lowest (kcal/mol)
1	C1-P2-C4-S5 -50°; P2-C4-S5-C6 97°; C4-S5-C6-O7 0°; S5-C6-C8-C9 -111°; C6-C8-C9-C10 83°	0.00
2	C1-P2-C4-S5 172°; P2-C4-S5-C6 -101°; C4-S5-C6-O7 -5°; S5-C6-C8-C9 -87°; C6-C8-C9-C10 -145°	0.84
3	C1-P2-C4-S5 50°; P2-C4-S5-C6 168°; C4-S5-C6-O7 -1°; S5-C6-C8-C9 -109°; C6-C8-C9-C10 83°	1.61
4	C1-P2-C4-S5 -49°; P2-C4-S5-C6 -161°; C4-S5-C6-O7 3°; S5-C6-C8-C9 86°; C6-C8-C9-C10 76°	1.88
5	C1-P2-C4-S5 52°; P2-C4-S5-C6 -180°; C4-S5-C6-O7 -2°; S5-C6-C8-C9 -88°; C6-C8-C9-C10 -78°	1.97

O=C(CC(F)(F)F)OCCl

conformer	shape	energy above the lowest (kcal/mol)
1	O1-C2-C3-C4 -98°; C2-C3-C4-F5 176°; O1-C2-O8-C9 -1°; C2-O8-C9-Cl10 -85°	0.00
2	O1-C2-C3-C4 78°; C2-C3-C4-F5 176°; O1-C2-O8-C9 -3°; C2-O8-C9-Cl10 -85°	0.39
3	O1-C2-C3-C4 0°; C2-C3-C4-F5 -61°; O1-C2-O8-C9 0°; C2-O8-C9-Cl10 -180°	1.47
4	O1-C2-C3-C4 -84°; C2-C3-C4-F5 -58°; O1-C2-O8-C9 3°; C2-O8-C9-Cl10 -178°	1.71
5	O1-C2-C3-C4 114°; C2-C3-C4-F5 -169°; O1-C2-O8-C9 -2°; C2-O8-C9-Cl10 -180°	1.82